Geometry, computed (isolated molecules, Å, at the energy minimum):

CC(=O)O[C@@H]1CC[C@H]1C(N)=O, C7H11NO3:

Rotational constants (GHz): 1.722, 0.798, 0.591

22
CC(=O)O[C@@H]1CC[C@H]1C(N)=O
C 2.387 -0.700 2.351
C 1.382 0.043 1.526
O 1.413 1.231 1.303
O 0.429 -0.776 1.069
C -0.642 -0.192 0.317
C -1.818 -1.151 0.139
C -1.945 -0.653 -1.318
C -0.496 -0.122 -1.218
C -0.213 1.160 -1.968
N 0.409 2.142 -1.280
O -0.560 1.272 -3.131
H 3.193 -0.031 2.631
H 2.773 -1.545 1.786
H 1.902 -1.092 3.242
H -0.916 0.764 0.758
H -1.462 -2.179 0.178
H -2.668 -1.031 0.805
H -2.651 0.168 -1.418
H -2.146 -1.389 -2.089
H 0.211 -0.884 -1.551
H 0.764 1.993 -0.348
H 0.654 2.974 -1.786

CC(=O)O[C@@H]1CC[C@H]1C1CC1, C9H14O2:

Rotational constants (GHz): 1.894, 0.648, 0.524

25
CC(=O)O[C@@H]1CC[C@H]1C1CC1
C -2.345 -2.725 1.323
C -1.132 -1.887 1.596
O -0.393 -2.013 2.539
O -0.960 -0.955 0.640
C 0.177 -0.111 0.822
C 0.093 1.023 1.849
C 0.836 1.906 0.818
C 0.372 0.924 -0.288
C 1.273 0.609 -1.437
C 1.153 1.404 -2.706
C 0.698 -0.030 -2.670
H -3.223 -2.088 1.244
H -2.473 -3.444 2.124
H -2.224 -3.240 0.372
H 1.062 -0.728 0.975
H 0.543 0.853 2.822
H -0.941 1.344 1.967
H 0.532 2.945 0.725
H 1.916 1.859 0.953
H -0.613 1.227 -0.652
H 2.274 0.300 -1.160
H 0.393 2.171 -2.737
H 2.054 1.635 -3.252
H 1.294 -0.761 -3.192
H -0.365 -0.220 -2.673

CC(=O)O[C@@H]1CC[C@@H]1CC#N, C8H11NO2:

Rotational constants (GHz): 1.561, 0.983, 0.717

22
CC(=O)O[C@@H]1CC[C@@H]1CC#N
C 1.187 2.945 0.396
C 0.671 1.878 -0.515
O 1.036 1.672 -1.641
O -0.274 1.121 0.105
C -0.759 0.023 -0.654
C -2.041 -0.613 -0.117
C -1.437 -1.987 -0.503
C -0.033 -1.332 -0.507
C 0.659 -1.508 0.841
C 1.875 -0.704 0.969
N 2.832 -0.062 1.066
H 1.682 3.710 -0.192
H 0.382 3.369 0.990
H 1.910 2.485 1.069
H -0.836 0.305 -1.701
H -2.979 -0.314 -0.575
H -2.112 -0.492 0.962
H -1.589 -2.813 0.189
H -1.737 -2.297 -1.501
H 0.645 -1.598 -1.315
H 0.929 -2.555 0.979
H -0.011 -1.232 1.656